**Conformers of COc1ccc(NC(=O)NS)cc1, computed (isolated molecules, atoms numbered as in the SMILES, hydrogens last, ±0.1 kcal/mol)**

conformer,shape,energy above the lowest (kcal/mol)
1,C1-O2-C3-C4 180°; C5-C6-N7-C8 178°; C6-N7-C8-O9 1°; N7-C8-N10-S11 -6°; C8-N10-S11-H21 -83°,0.00
2,C1-O2-C3-C4 180°; C5-C6-N7-C8 172°; C6-N7-C8-O9 0°; N7-C8-N10-S11 6°; C8-N10-S11-H21 83°,0.06
3,C1-O2-C3-C4 -180°; C5-C6-N7-C8 -5°; C6-N7-C8-O9 2°; N7-C8-N10-S11 -6°; C8-N10-S11-H21 -83°,0.30